# Enthalpies of isomers (computed, gas phase, 298.15 K, ±1.3 kJ/mol)

## C12H13NO3

isomer: enthalpy above the lowest of these (kJ/mol)
- C=CCOC/C=C/c1ccc([N+](=O)[O-])cc1: 0.0
- C=CCOC/C=C\c1ccc([N+](=O)[O-])cc1: 6.9

## C4H11O2P

- CP(C)(=O)CCO: 0.0
- COCP(C)(C)=O: 65.9
- CP(C)CC(O)O: 122.6
- CP(C)C(C)(O)O: 128.7
- CP(C)[C@@H](O)CO: 169.3
- OCCPCCO: 200.0

## C14H25N5O2

- CC(C)(C)[C@@H](O[C@@]1(C)CCCCNC1)C(=O)n1ncnn1: 0.0
- CC(C)(C)[C@@H](O[C@]1(C)CCCCNC1)C(=O)n1ncnn1: 3.3

## C14H15ClO

- C=CC/C=C/O[C@@H](C=C)c1ccc(Cl)cc1: 0.0
- C=CC/C=C\O[C@@H](C=C)c1ccc(Cl)cc1: 5.1

## C14H22N4S

- c1cc(/N=N/[C@@H]2CCCC[C@@H]3CNCC[C@H]3C2)ns1: 0.0
- c1cc(/N=N/[C@@H]2CCCC[C@H]3CNCC[C@@H]3C2)ns1: 1.2
- c1cc(/N=N/[C@@H]2CCCC[C@H]3CNCC[C@H]3C2)ns1: 8.4

## C15H22F4N3OP

- CP(C)[C@@H]1C[C@](C(=O)Nc2ncc[nH]2)(C(F)(F)F)CCC[C@H]1CF: 0.0
- CP(C)[C@@H]1C[C@](C(=O)Nc2ncc[nH]2)(C(F)(F)F)CCC[C@@H]1CF: 2.6
- CP(C)[C@@H]1C[C@@](C(=O)Nc2ncc[nH]2)(C(F)(F)F)CCC[C@H]1CF: 3.3
- CP(C)[C@@H]1C[C@@](C(=O)Nc2ncc[nH]2)(C(F)(F)F)CCC[C@@H]1CF: 4.9